Effects of one substituent (computed, gas phase, 298.15 K, machine-learned potential, ±0.02 eV):

Bond dissociation enthalpy:

{"substituent": "dimethylamino", "molecule": "CN(C)c1cccc2ccccc12", "product": "CN(C)c1cccc2[c]cccc12 + [H]", "bond_dissociation_enthalpy_ev": 4.898}
{"substituent": "acetamido", "molecule": "CC(=O)Nc1cccc2ccccc12", "product": "CC(=O)Nc1cccc2[c]cccc12 + [H]", "bond_dissociation_enthalpy_ev": 4.905}
{"substituent": "acetoxy", "molecule": "CC(=O)Oc1cccc2ccccc12", "product": "CC(=O)Oc1cccc2[c]cccc12 + [H]", "bond_dissociation_enthalpy_ev": 4.910}
{"substituent": "nitro", "molecule": "O=[N+]([O-])c1cccc2ccccc12", "product": "O=[N+]([O-])c1cccc2[c]cccc12 + [H]", "bond_dissociation_enthalpy_ev": 4.918}
{"substituent": "cyano", "molecule": "N#Cc1cccc2ccccc12", "product": "N#Cc1cccc2[c]cccc12 + [H]", "bond_dissociation_enthalpy_ev": 4.921}

Deprotonation enthalpy:

{"substituent": "formyl", "molecule": "NC(O)C(=O)OCC=O", "product": "NC(O)C(=O)O[CH-]C=O", "deprotonation_enthalpy_ev": 14.975}
{"substituent": "acetyl", "molecule": "CC(=O)COC(=O)C(N)O", "product": "CC(=O)[CH-]OC(=O)C(N)O", "deprotonation_enthalpy_ev": 15.106}
{"substituent": "carboxy", "molecule": "NC(O)C(=O)OCC(=O)O", "product": "NC(O)C(=O)O[CH-]C(=O)O", "deprotonation_enthalpy_ev": 15.351}
{"substituent": "methoxycarbonyl", "molecule": "COC(=O)COC(=O)C(N)O", "product": "COC(=O)[CH-]OC(=O)C(N)O", "deprotonation_enthalpy_ev": 15.510}
{"substituent": "methylsulfonyl", "molecule": "CS(=O)(=O)COC(=O)C(N)O", "product": "CS(=O)(=O)[CH-]OC(=O)C(N)O", "deprotonation_enthalpy_ev": 15.517}

Proton affinity:

{"substituent": "bromo", "molecule": "N#Cc1csc(Br)n1", "product": "N#Cc1csc(Br)[nH+]1", "proton_affinity_ev": 8.641}
{"substituent": "carboxy", "molecule": "N#Cc1csc(C(=O)O)n1", "product": "N#Cc1csc(C(=O)O)[nH+]1", "proton_affinity_ev": 8.651}
{"substituent": "methoxycarbonyl", "molecule": "COC(=O)c1nc(C#N)cs1", "product": "COC(=O)c1[nH+]c(C#N)cs1", "proton_affinity_ev": 8.869}
{"substituent": "methoxy", "molecule": "COc1nc(C#N)cs1", "product": "COc1[nH+]c(C#N)cs1", "proton_affinity_ev": 8.937}
{"substituent": "ethyl", "molecule": "CCc1nc(C#N)cs1", "product": "CCc1[nH+]c(C#N)cs1", "proton_affinity_ev": 9.060}